Bonds broken and formed, computed (isolated molecules, 298.15 K, bond dissociation enthalpies in kcal/mol, ±0.5 kcal/mol)

Cc1ccc2nc(Cl)[nH]c2c1 + hydrogen chloride, Cl -> chloromethane, CCl + Clc1nc2ccccc2[nH]1: ΔH 9.6 kcal/mol
  broken: C-C in Cc1ccc2nc(Cl)[nH]c2c1 103.4, Cl-H in hydrogen chloride, Cl 103.0
  formed: C-Cl in chloromethane, CCl 83.6, C-H in Clc1nc2ccccc2[nH]1 113.2